Electron affinities of radicals, computed (isolated molecules, 298.15 K, ±0.6 kcal/mol)

radical,anion,electron affinity (kcal/mol)
CS(=O)(=O)C1C[C](C=O)CCC1=O,CS(=O)(=O)C1C[C-](C=O)CCC1=O,51.7
CS(=O)(=O)C1CC(CN)C[CH]C1=O,CS(=O)(=O)C1CC(CN)C[CH-]C1=O,53.4
CS(=O)(=O)C1CC(C=O)C[CH]C1=O,CS(=O)(=O)C1CC(C=O)C[CH-]C1=O,56.7
[CH2]S(=O)(=O)C1CC(CN)CCC1=O,[CH2-]S(=O)(=O)C1CC(CN)CCC1=O,59.8
[CH2]S(=O)(=O)C1CC(C=O)CCC1=O,[CH2-]S(=O)(=O)C1CC(C=O)CCC1=O,63.9
CS(=O)(=O)[C]1CC(CN)CCC1=O,CS(=O)(=O)[C-]1CC(CN)CCC1=O,67.8
CS(=O)(=O)[C]1CC(C=O)CCC1=O,CS(=O)(=O)[C-]1CC(C=O)CCC1=O,71.7